Geometry and vibrations (calculated, isolated molecules, Å, at the energy minimum)

CN[C@@H]1CC[C@H](O)[C@@H](S(N)(=O)=O)[C@@H]([Si](C)(C)C)C1, C11H26N2O3SSi

Frequencies (harmonic, cm-1): 52, 60, 77, 90, 115, 119, 147, 151, 156, 168, 178, 192, 196, 203, 208, 213, 221, 236, 243, 257, 274, 296, 303, 313, 362, 386, 389, 411, 461, 486, 519, 522, 550, 575, 594, 614, 662, 665, 685, 695, 697, 703, 759, 771, 796, 809, 850, 852, 866, 872, 883, 890, 916, 938, 947, 1007, 1053, 1054, 1070, 1091, 1113, 1127, 1137, 1149, 1154, 1166, 1174, 1208, 1233, 1248, 1273, 1282, 1288, 1298, 1301, 1311, 1319, 1353, 1357, 1369, 1373, 1393, 1403, 1403, 1413, 1453, 1454, 1460, 1463, 1464, 1470, 1476, 1481, 1482, 1490, 1501, 1506, 1506, 1527, 1562, 2905, 2968, 3014, 3023, 3024, 3024, 3027, 3030, 3036, 3046, 3064, 3080, 3085, 3086, 3097, 3099, 3100, 3107, 3116, 3120, 3129, 3151, 3512, 3512, 3635, 3759
Zero-point energy: 238.4 kcal/mol
Entropy at 298.15 K (vibrations below 60 cm^-1 counted as 60): 627.0 J/(mol K)
Rotational constants (GHz): 0.391, 0.344, 0.263

44
C11H26N2O3SSi
H 3.417 1.517 -0.015
H -3.703 -0.592 -2.451
O -1.234 2.541 -1.454
H -1.299 -0.454 0.903
H 2.358 1.717 1.371
H 1.892 -0.334 3.212
H -2.311 -2.987 -2.285
C 2.530 1.115 0.477
C 1.355 1.324 -0.461
H 3.611 -0.363 1.575
C -1.703 -2.675 -1.433
H 3.174 -0.864 -0.040
Si -1.465 -0.816 -1.502
H -0.681 -1.658 2.811
C 1.638 -1.171 1.391
H 1.412 0.622 -1.297
O -2.406 2.001 0.654
H 0.010 -2.340 0.625
H -3.149 0.988 -1.880
S -1.191 2.319 -0.029
C -0.441 -0.409 -3.014
H 0.550 -0.866 -2.983
H 1.052 -1.664 -0.585
N -0.567 3.614 0.764
H -2.233 -2.977 -0.527
H -1.315 4.233 1.046
C 0.033 1.073 0.306
C 2.798 -0.341 0.843
N 1.112 -0.592 2.622
C 0.535 -1.425 0.351
H -3.736 -0.207 -0.728
H 0.708 -2.492 3.520
H -0.000 -1.073 4.321
H -0.327 0.669 -3.134
C -3.169 -0.074 -1.650
H 2.066 -2.168 1.598
H -0.765 -3.229 -1.475
H -0.946 -0.789 -3.905
H 0.219 1.204 1.372
H 0.813 2.757 -1.651
C -0.547 -0.342 0.114
C 0.250 -1.508 3.356
O 1.487 2.650 -0.970
H 0.167 4.065 0.234

CN[C@@H]1CC[C@H](O)[C@@H](S(N)(=O)=O)[C@H]([Si](C)(C)C)C1, C11H26N2O3SSi

Frequencies (harmonic, cm-1): 29, 44, 68, 77, 84, 111, 135, 153, 160, 165, 178, 188, 195, 201, 202, 217, 220, 231, 252, 262, 276, 294, 312, 329, 354, 373, 398, 420, 434, 474, 498, 506, 519, 565, 580, 584, 629, 653, 681, 692, 704, 732, 752, 766, 780, 788, 826, 861, 865, 870, 888, 916, 932, 944, 971, 1018, 1050, 1078, 1088, 1089, 1097, 1127, 1134, 1142, 1153, 1160, 1175, 1190, 1218, 1252, 1264, 1281, 1284, 1286, 1295, 1297, 1322, 1334, 1346, 1366, 1383, 1390, 1395, 1405, 1417, 1458, 1459, 1461, 1462, 1465, 1472, 1476, 1482, 1487, 1495, 1497, 1504, 1516, 1527, 1596, 2919, 2968, 2997, 3013, 3022, 3025, 3025, 3026, 3044, 3049, 3053, 3072, 3076, 3086, 3097, 3101, 3103, 3106, 3117, 3123, 3127, 3134, 3519, 3535, 3646, 3752
Zero-point energy: 238.0 kcal/mol
Entropy at 298.15 K (vibrations below 60 cm^-1 counted as 60): 635.2 J/(mol K)
Rotational constants (GHz): 0.367, 0.321, 0.236

44
C11H26N2O3SSi
H -2.322 2.390 2.382
C -0.620 -3.207 1.316
H 1.232 2.741 -2.352
H -3.102 0.961 1.697
O 2.302 -1.651 1.553
H -1.557 -1.992 -2.376
H 3.634 1.225 -0.758
C 1.713 1.521 -0.710
C -0.525 2.671 -1.119
C 1.217 -3.068 -1.151
H -2.641 -2.117 -0.991
N -2.501 2.350 0.250
H 0.425 1.194 -2.393
H 1.423 -2.575 -2.104
H -2.510 3.354 0.122
H -1.857 -3.558 -1.633
H -1.502 -2.785 1.803
H -0.261 3.664 -0.744
C -1.149 1.857 0.005
C -2.989 2.039 1.584
C 0.704 2.017 -1.734
H 0.981 -4.111 -1.376
H -0.534 1.967 0.914
O 2.972 1.593 -1.355
O 3.862 0.126 0.788
C 0.025 -0.442 0.135
H -2.067 -0.070 0.101
H 1.695 2.186 0.162
S 2.533 -0.307 1.124
C -1.182 0.373 -0.359
H 1.868 -0.551 -1.055
N 1.995 0.693 2.319
Si -0.245 -2.303 -0.273
H -1.285 2.809 -1.892
H 1.653 0.163 3.108
H -0.041 -0.383 1.227
H -3.970 2.487 1.728
H 0.220 -3.140 2.006
C -1.714 -2.496 -1.421
H -1.336 0.272 -1.435
H 2.713 1.353 2.583
H -0.824 -4.261 1.125
C 1.445 0.062 -0.253
H 2.122 -3.051 -0.547

N/C=C\C=C/[C@@H]1CO1, C6H9NO

Frequencies (harmonic, cm-1): 37, 55, 131, 220, 237, 298, 341, 441, 539, 552, 608, 696, 751, 782, 837, 846, 950, 956, 982, 1001, 1085, 1097, 1144, 1158, 1175, 1221, 1276, 1284, 1320, 1365, 1418, 1500, 1528, 1650, 1673, 1711, 3106, 3148, 3162, 3177, 3191, 3202, 3214, 3587, 3693
Zero-point energy: 89.1 kcal/mol
Entropy at 298.15 K (vibrations below 60 cm^-1 counted as 60): 382.1 J/(mol K)
Rotational constants (GHz): 8.595, 0.761, 0.733

17
C6H9NO
N -3.187 1.187 0.096
C -0.838 0.852 -0.485
C 1.869 -0.520 -0.036
H 2.630 -2.583 0.084
C 0.622 -0.797 0.692
O 3.073 -0.616 0.748
H 3.512 -1.516 -1.126
C -0.558 -0.183 0.488
H -3.847 1.942 0.146
H 1.873 0.317 -0.722
C 2.849 -1.584 -0.273
H -0.059 1.162 -1.164
H -1.382 -0.513 1.111
H -3.063 0.735 0.985
H 0.698 -1.562 1.455
H -2.158 2.216 -1.384
C -2.032 1.464 -0.617

N/C=C\C=C\[C@@H]1CO1, C6H9NO

Frequencies (harmonic, cm-1): 51, 106, 118, 176, 234, 288, 396, 416, 446, 526, 600, 664, 761, 816, 855, 864, 947, 961, 983, 1033, 1096, 1118, 1147, 1161, 1180, 1221, 1274, 1279, 1315, 1338, 1408, 1471, 1529, 1657, 1682, 1714, 3106, 3131, 3133, 3160, 3185, 3200, 3204, 3584, 3690
Zero-point energy: 89.0 kcal/mol
Entropy at 298.15 K (vibrations below 60 cm^-1 counted as 60): 381.5 J/(mol K)
Rotational constants (GHz): 8.331, 0.713, 0.687

17
C6H9NO
H 3.246 -1.329 -2.326
C -0.850 0.632 1.398
H -0.919 -0.603 -0.398
H -2.425 0.872 2.767
C 1.473 -0.309 -1.490
H 0.791 -0.963 -2.023
H 3.594 -0.220 -0.902
N -3.061 -0.393 1.248
H -4.011 -0.157 1.468
C -0.297 0.070 0.186
C 0.945 0.304 -0.265
H -2.937 -0.580 0.267
H 1.612 0.971 0.271
O 2.245 0.547 -2.353
C 2.909 -0.524 -1.685
H -0.210 1.260 1.999
C -2.106 0.423 1.837

CC(C)OC(=O)CO, C5H10O3

Frequencies (harmonic, cm-1): 67, 84, 109, 159, 218, 259, 300, 329, 366, 411, 438, 495, 597, 723, 844, 924, 942, 961, 974, 1047, 1133, 1148, 1182, 1216, 1260, 1274, 1325, 1375, 1390, 1417, 1427, 1480, 1491, 1495, 1504, 1505, 1519, 1782, 3040, 3046, 3050, 3075, 3089, 3124, 3134, 3138, 3144, 3751
Zero-point energy: 95.4 kcal/mol
Entropy at 298.15 K (vibrations below 60 cm^-1 counted as 60): 395.1 J/(mol K)
Rotational constants (GHz): 4.800, 1.069, 0.971

18
C5H10O3
O -0.531 0.113 -0.144
H 1.858 0.444 1.047
H -0.229 0.523 -2.698
H 2.657 1.169 -0.350
O -2.059 -2.054 2.241
C -1.990 -0.977 1.350
H 1.284 1.994 0.399
O 0.262 -1.674 0.982
C 0.755 0.293 -0.798
C 0.465 1.067 -2.061
C 1.695 1.019 0.139
C -0.623 -0.896 0.717
H -1.190 -2.474 2.218
H 1.389 1.229 -2.612
H -2.185 -0.033 1.863
H 1.143 -0.698 -1.027
H 0.031 2.036 -1.819
H -2.731 -1.080 0.554

CC(=O)N[C@]12CCCC[C@@H]1CCCC2, C12H21NO

Frequencies (harmonic, cm-1): 46, 62, 70, 134, 142, 157, 234, 235, 284, 314, 330, 357, 381, 412, 423, 426, 448, 512, 516, 536, 586, 615, 646, 756, 805, 813, 853, 860, 885, 896, 924, 941, 950, 992, 1003, 1007, 1035, 1045, 1048, 1058, 1077, 1102, 1110, 1149, 1162, 1163, 1182, 1189, 1214, 1264, 1275, 1292, 1294, 1304, 1327, 1342, 1363, 1371, 1375, 1375, 1384, 1385, 1396, 1397, 1400, 1404, 1476, 1483, 1489, 1490, 1491, 1492, 1495, 1498, 1505, 1508, 1548, 1742, 2998, 3008, 3015, 3019, 3020, 3023, 3029, 3034, 3035, 3051, 3060, 3066, 3075, 3076, 3083, 3084, 3108, 3111, 3126, 3161, 3650
Zero-point energy: 200.3 kcal/mol
Entropy at 298.15 K (vibrations below 60 cm^-1 counted as 60): 477.7 J/(mol K)
Rotational constants (GHz): 0.785, 0.706, 0.497

35
C12H21NO
H -3.039 -1.145 1.965
H -1.805 -2.361 1.691
C -0.983 -1.447 -0.808
C 2.732 0.013 0.960
H 3.514 0.690 1.309
H 3.056 -1.002 1.210
H 3.495 -0.145 -1.055
H -1.365 0.652 1.811
C 1.421 0.303 1.683
C -2.297 -1.232 -0.067
C -0.579 1.412 -1.880
H -0.615 -2.458 -0.612
H 2.348 1.159 -0.823
C 2.565 0.123 -0.552
H 1.683 -1.818 -0.834
C 1.437 -0.774 -1.048
O -0.490 0.761 -2.909
C -1.041 2.852 -1.889
H -0.412 1.543 0.125
C -2.102 -1.338 1.442
H 1.534 0.147 2.758
H -0.836 -0.519 2.995
C 0.291 -0.587 1.170
H 0.599 -1.627 1.332
H -0.680 3.417 -1.032
H 1.305 -0.680 -2.125
H -0.699 3.320 -2.807
N -0.306 0.912 -0.648
C 0.105 -0.466 -0.356
H -3.034 -1.961 -0.405
H -1.119 -1.348 -1.884
H -2.694 -0.244 -0.316
C -1.019 -0.380 1.927
H 1.160 1.359 1.555
H -2.130 2.870 -1.883